Calculated acidities (gas phase, 298.15 K, ±0.5 kcal/mol)

CC(=CCC(=O)O)CO

| ion formed | atom | deprotonation enthalpy (kcal/mol) |
| --- | --- | --- |
| CC(=CCC(=O)[O-])CO | O | 333.4 |
| CC(=C[CH-]C(=O)O)CO | C | 350.0 |

CCc1cnccc1O

| ion formed | atom | deprotonation enthalpy (kcal/mol) |
| --- | --- | --- |
| CCc1cnccc1[O-] | O | 338.2 |

O=C1CCC(c2ccc(C(F)(F)F)cc2)N1

| ion formed | atom | deprotonation enthalpy (kcal/mol) |
| --- | --- | --- |
| O=C1CCC(c2ccc(C(F)(F)F)cc2)[N-]1 | N | 350.6 |
| O=C1[CH-]CC(c2ccc(C(F)(F)F)cc2)N1 | C | 366.5 |